Bonds broken and formed, computed (isolated molecules, 298.15 K, bond dissociation enthalpies in kJ/mol, from a machine-learned potential, ±2 kJ/mol)

NC(=O)c1ccc(C(N)=O)nc1 + methane (C) -> CC(=O)c1ccc(C(N)=O)cn1 + ammonia (N); broken C-N in NC(=O)c1ccc(C(N)=O)nc1 440, C-H in methane (C) 438; formed C-C in CC(=O)c1ccc(C(N)=O)cn1 372, N-H in ammonia (N) 449; ΔH 878 - 821 = 57 kJ/mol

NC(=O)c1ccc(C=O)nc1 + chloromethane (CCl) -> methane (C) + NC(=O)c1cnc(C=O)cc1Cl; broken H-C in NC(=O)c1ccc(C=O)nc1 464, C-Cl in chloromethane (CCl) 350; formed H-C in methane (C) 438, C-Cl in NC(=O)c1cnc(C=O)cc1Cl 384; ΔH 814 - 822 = -8 kJ/mol